Conformers of C1CC[C@]23CCC[C@@H]2NCCC[C@H]3C1, calculated (isolated molecules, atoms numbered as in the SMILES, hydrogens last, machine-learned potential, ±0.004 eV)

| conformer | shape | relative energy (eV) |
| --- | --- | --- |
| 1 | C5 on C4 axial; C8 on C4 equatorial; C12 on C13 equatorial | 0.000 |
| 2 | differs in other angles | 0.036 |
| 3 | differs in other angles | 0.087 |
| 4 | differs in other angles | 0.133 |